## Computed bond dissociation enthalpies (isolated molecules, 298.15 K, from a machine-learned potential, ±0.6 kcal/mol)

### NC(=O)CNc1cccc(N)c1

bond	radicals formed	bond dissociation enthalpy (kcal/mol)
C-H	NC(=O)CNc1cc[c]c(N)c1 + hydrogen atom, [H]	114.3
N-H	[NH]C(=O)CNc1cccc(N)c1 + hydrogen atom, [H]	114.3
C-H	NC(=O)CNc1[c]ccc(N)c1 + hydrogen atom, [H]	114.2
C-H	NC(=O)CNc1[c]c(N)ccc1 + hydrogen atom, [H]	113.9
C-H	NC(=O)CNc1c[c]cc(N)c1 + hydrogen atom, [H]	112.5
C-N	NC(=O)CNc1c[c]ccc1 + amino radical, [NH2]	104.7
C-N	amino radical, [NH2] + Nc1cccc(NC[C]=O)c1	102.2
C-N	[NH]CC(N)=O + Nc1c[c]ccc1	100.6
N-H	[NH]c1cccc(NCC(N)=O)c1 + hydrogen atom, [H]	91.4
N-H	NC(=O)C[N]c1cccc(N)c1 + hydrogen atom, [H]	87.4
C-H	NC(=O)[CH]Nc1cccc(N)c1 + hydrogen atom, [H]	86.1
C-C	N[C]=O + [CH2]Nc1cccc(N)c1	80.5
C-N	[CH2]C(N)=O + [NH]c1cccc(N)c1	71.9

### O=C(O)CCC(=O)c1ccc(C(F)(F)F)cc1

bond	radicals formed	bond dissociation enthalpy (kcal/mol)
C-F	O=C(O)CCC(=O)c1ccc([C](F)F)cc1 + fluorine atom, [F]	117.0
C-H	O=C(O)CCC(=O)c1c[c]c(C(F)(F)F)cc1 + hydrogen atom, [H]	114.2
C-H	O=C(O)CCC(=O)c1[c]cc(C(F)(F)F)cc1 + hydrogen atom, [H]	112.4
O-H	[O]C(=O)CCC(=O)c1ccc(C(F)(F)F)cc1 + hydrogen atom, [H]	110.5
C-O	O=[C]CCC(=O)c1ccc(C(F)(F)F)cc1 + hydroxyl radical, [OH]	110.3
C-C	O=C(O)CCC(=O)c1cc[c]cc1 + F[C](F)F	109.8
C-C	O=[C]CCC(=O)O + FC(F)(F)c1cc[c]cc1	98.7
C-H	O=C(O)[CH]CC(=O)c1ccc(C(F)(F)F)cc1 + hydrogen atom, [H]	95.5
C-C	O=[C]O + [CH2]CC(=O)c1ccc(C(F)(F)F)cc1	94.1
C-H	O=C(O)C[CH]C(=O)c1ccc(C(F)(F)F)cc1 + hydrogen atom, [H]	93.1
C-C	[CH2]CC(=O)O + O=[C]c1ccc(C(F)(F)F)cc1	86.0
C-C	[CH2]C(=O)O + [CH2]C(=O)c1ccc(C(F)(F)F)cc1	81.9